**Calculated electron affinities of radicals (gas phase, 298.15 K, from a machine-learned potential, ±0.5 kcal/mol)**

radical: anion | electron affinity (kcal/mol)
ClC12CCCCC1CC[N]C2: ClC12CCCCC1CC[N-]C2 | 29.6
ClC12CCCCC1[N]CC2: ClC12CCCCC1[N-]CC2 | 26.4
ClC1CCC[N]C1: ClC1CCC[N-]C1 | 29.3
ClC1CCCOC[N]C1: ClC1CCCOC[N-]C1 | 39.6